Proton affinities, computed (isolated molecules, 298.15 K, from a machine-learned potential, ±1.8 kJ/mol)

C#CCCOC:

ion formed   atom  proton affinity (kJ/mol)
C#CCC[OH+]C  O     821.6

C#CCCSC:

ion formed   atom  proton affinity (kJ/mol)
C#CCC[SH+]C  S     850.4

C=C(C)CCC(=O)O:

ion formed          atom  proton affinity (kJ/mol)
C=C(C)CCC(O)=[OH+]  O     840.8